Isomers (computed, isolated molecules, 298.15 K):

C9H10BrN3OS (±0.7 kcal/mol)

isomer	enthalpy above the lowest of these (kcal/mol)
Cc1cncnc1C(=O)N[C@]1(Br)CCS1	0.0
CCc1oc(CNc2ccsn2)nc1Br	8.0

C6H9NO2 (±0.4 kcal/mol)

isomer	enthalpy above the lowest of these (kcal/mol)
N/C=C\C=C/CC(=O)O	0.0
COC(=O)/C=C/C=C/N	6.5
NC(=O)/C=C/C=C/CO	6.5
CC(=O)O/C=C\C=C\N	7.2
OC/N=C/C=C/[C@H]1CO1	49.5

C9H13NO (±0.2 kcal/mol)

isomer	enthalpy above the lowest of these (kcal/mol)
C=C[C@H](CO)C[C@H](C#N)C=C	0.0
C=C[C@H](CO)C[C@@H](C#N)C=C	1.0

C8H13NO2 (±0.2 kcal/mol)

isomer	enthalpy above the lowest of these (kcal/mol)
CC(=O)N[C@H]1CCC[C@@H]1C=O	0.0
CC(=O)N[C@H]1CCC[C@H]1C=O	0.3